**Bonds broken and formed (calculated, gas phase, 298.15 K, bond dissociation enthalpies in kJ/mol, machine-learned potential, ±2 kJ/mol)**

N#CCc1ncns1 + Cl → N#CCCl + c1ncsn1: ΔH 59.9 kJ/mol
  broken: C-C in N#CCc1ncns1 398.4, Cl-H in Cl 431.1
  formed: C-Cl in N#CCCl 297.3, C-H in c1ncsn1 472.3

N#CCc1nnns1 + BrBr → Brc1nnns1 + N#CCBr: ΔH 20.5 kJ/mol
  broken: C-C in N#CCc1nnns1 404.9, Br-Br in BrBr 192.5
  formed: C-Br in Brc1nnns1 334.2, C-Br in N#CCBr 242.7